Calculated enthalpies of homolysis (gas phase, 298.15 K, from a machine-learned potential, ±0.5 kcal/mol):

NC(=O)C1CCC1NO

bond: radicals formed, enthalpy of homolysis (kcal/mol)
- N-H: [NH]C(=O)C1CCC1NO + [H], 113.7
- C-H: NC(=O)C1[CH]CC1NO + [H], 101.6
- C-H: NC(=O)C1C[CH]C1NO + [H], 100.7
- C-N: [NH2] + O=[C]C1CCC1NO, 100.2
- C-H: NC(=O)C1CC[C]1NO + [H], 95.7
- C-H: NC(=O)[C]1CCC1NO + [H], 95.1
- C-C: N[C]=O + ONC1[CH]CC1, 91.7
- N-H: NC(=O)C1CCC1[N]O + [H], 81.9
- C-N: NC(=O)C1[CH]CC1 + [NH]O, 75.7
- O-H: NC(=O)C1CCC1N[O] + [H], 74.8
- N-O: [NH]C1CCC1C(N)=O + [OH], 63.8

NC(=O)C1CCCCS1

- N-H: [NH]C(=O)C1CCCCS1 + [H], 112.7
- C-N: [NH2] + O=[C]C1CCCCS1, 100.3
- C-H: NC(=O)C1[CH]CCCS1 + [H], 100.2
- C-H: NC(=O)C1C[CH]CCS1 + [H], 99.6
- C-H: NC(=O)C1CC[CH]CS1 + [H], 98.4
- C-H: NC(=O)C1CCC[CH]S1 + [H], 95.4
- C-H: NC(=O)[C]1CCCCS1 + [H], 87.1
- C-C: N[C]=O + [CH]1CCCCS1, 81.7

NC(=O)C1CCCN1

- N-H: [NH]C(=O)C1CCCN1 + [H], 114.8
- C-N: [NH2] + O=[C]C1CCCN1, 100.6
- C-H: NC(=O)C1[CH]CCN1 + [H], 98.0
- C-H: NC(=O)C1C[CH]CN1 + [H], 97.8
- N-H: NC(=O)C1CCC[N]1 + [H], 93.0
- C-H: NC(=O)C1CC[CH]N1 + [H], 92.5
- C-C: N[C]=O + [CH]1CCCN1, 82.1
- C-H: NC(=O)[C]1CCCN1 + [H], 81.5

NC(=O)C1CCCS1

- N-H: [NH]C(=O)C1CCCS1 + [H], 112.5
- C-N: [NH2] + O=[C]C1CCCS1, 100.8
- C-H: NC(=O)C1[CH]CCS1 + [H], 99.0
- C-H: NC(=O)C1C[CH]CS1 + [H], 98.7
- C-H: NC(=O)C1CC[CH]S1 + [H], 92.4
- C-H: NC(=O)[C]1CCCS1 + [H], 85.1
- C-C: N[C]=O + [CH]1CCCS1, 80.0

NC(=O)C1CNCN1

- N-H: [NH]C(=O)C1CNCN1 + [H], 115.9
- C-N: [NH2] + O=[C]C1CNCN1, 101.6
- N-H: NC(=O)C1CNC[N]1 + [H], 93.4
- C-H: NC(=O)C1[CH]NCN1 + [H], 93.4
- N-H: NC(=O)C1C[N]CN1 + [H], 92.7
- C-H: NC(=O)C1CN[CH]N1 + [H], 92.0
- C-H: NC(=O)[C]1CNCN1 + [H], 84.4
- C-C: N[C]=O + [CH]1CNCN1, 83.8

NC(=O)C1CNNC1

- N-H: [NH]C(=O)C1CNNC1 + [H], 112.3
- C-N: [NH2] + O=[C]C1CNNC1, 99.3
- C-H: NC(=O)[C]1CNNC1 + [H], 93.0
- C-H: NC(=O)C1[CH]NNC1 + [H], 92.6
- C-C: N[C]=O + [CH]1CNNC1, 85.9
- N-H: NC(=O)C1C[N]NC1 + [H], 77.4

NC(=O)C1CNOC1

- N-H: [NH]C(=O)C1CNOC1 + [H], 114.2
- C-N: [NH2] + O=[C]C1CNOC1, 100.4
- C-H: NC(=O)C1[CH]ONC1 + [H], 95.0
- C-H: NC(=O)C1[CH]NOC1 + [H], 94.4
- C-H: NC(=O)[C]1CNOC1 + [H], 94.4
- C-C: N[C]=O + [CH]1CNOC1, 88.4
- N-H: NC(=O)C1C[N]OC1 + [H], 79.4

NC(=O)C1OCCC1S

- N-H: [NH]C(=O)C1OCCC1S + [H], 116.1
- C-N: [NH2] + O=[C]C1OCCC1S, 102.7
- C-H: NC(=O)C1OC[CH]C1S + [H], 98.1
- C-H: NC(=O)C1O[CH]CC1S + [H], 94.7
- C-H: NC(=O)C1OCC[C]1S + [H], 91.6
- S-H: NC(=O)C1OCCC1[S] + [H], 88.3
- C-H: NC(=O)[C]1OCCC1S + [H], 84.6
- C-C: N[C]=O + SC1[CH]OCC1, 83.2
- C-S: NC(=O)C1[CH]CCO1 + [SH], 73.6